## Reaction thermochemistry, computed (isolated molecules, 298.15 K, ±4 kJ/mol)

reaction	ΔH (kJ/mol)	Gibbs energy of reaction (kJ/mol)
C[Si](C)(C)c1ccc2cnnnc2c1 + ClCl = C[Si](C)(CCl)c1ccc2cnnnc2c1 + Cl	-105.0	-101.8
C[Si](C)(C)c1ccc2cnnnc2c1 + O[N+](=O)[O-] = C[Si](C)(C)c1cc2nnncc2cc1[N+](=O)[O-] + O	-113.0	-104.8
C[Si](C)(C)c1cccc(B(O)O)c1C(=O)O + O[N+](=O)[O-] = C[Si](C)(C)c1c([N+](=O)[O-])ccc(B(O)O)c1C(=O)O + O	-94.1	-89.6
C[Si](C)(C)c1cccc(B(O)O)c1C(=O)O + C = Cc1c(B(O)O)cccc1[Si](C)(C)C + O=CO	53.9	42.0
C[Si](C)(C)c1cccc(CCCC2CCC3NCSCC3C2)c1 + ClCl = C[Si](C)(C)c1cccc(CCCC2CCC3(Cl)NCSCC3C2)c1 + Cl	-133.3	-130.5
C[Si](C)(C)c1cccc(CCCC2CCC3NCSCC3C2)c1 + O[N+](=O)[O-] = C[Si](C)(C)c1cc(CCCC2CCC3NCSCC3C2)cc([N+](=O)[O-])c1 + O	-118.8	-112.4
C[Si](C)(C)c1cccc(CCCCO)c1 + ClCl = C[Si](C)(C)c1cccc(CCCCO)c1Cl + Cl	-126.5	-122.5
C[Si](C)(C)c1cccc(CCCCO)c1 + ClCl = C[Si](C)(C)c1cc(CCCCO)ccc1Cl + Cl	-128.0	-124.0
C[Si](C)(C)c1cccc(NC(=O)O)c1 + O[N+](=O)[O-] = C[Si](C)(C)c1cccc(NC(=O)O)c1[N+](=O)[O-] + O	-120.3	-110.7
C[Si](C)(C)c1cccc(NC(=O)O)c1 + CO = COC(=O)Nc1cccc([Si](C)(C)C)c1 + O	-18.5	-14.0
C[Si](C)(C)c1cccc2c(C#N)cccc12 + C = C#N + Cc1cccc2c([Si](C)(C)C)cccc12	41.1	39.2
C[Si](C)(C)c1cccc2c(C#N)cccc12 + O[N+](=O)[O-] = C[Si](C)(C)c1cc([N+](=O)[O-])cc2c(C#N)cccc12 + O	-122.7	-116.5
C[Si](C)(C)c1cccc2c(S(N)(=O)=O)cccc12 + ClCl = C[Si](C)(C)c1cccc2c(S(N)(=O)=O)c(Cl)ccc12 + Cl	-90.9	-87.1
C[Si](C)(C)c1cccc2c(S(N)(=O)=O)cccc12 + ClCl = C[Si](C)(C)c1ccc(Cl)c2c(S(N)(=O)=O)cccc12 + Cl	-79.3	-74.5
C[Si](C)(C)c1cccc2c(S)c(NC(F)F)cc(Cl)c12 + O[N+](=O)[O-] = C[Si](C)(C)c1ccc([N+](=O)[O-])c2c(S)c(NC(F)F)cc(Cl)c12 + O	-90.4	-81.3
C[Si](C)(C)c1cccc2c(S)c(NC(F)F)cc(Cl)c12 + O[N+](=O)[O-] = C[Si](C)(C)c1cccc2c(S)c(NC(F)F)c([N+](=O)[O-])c(Cl)c12 + O	-87.5	-80.2